Calculated geometry (isolated molecules, Å, at the energy minimum):

Cc1cc2c(C)ncnc2c([C@H](C)[C@H]2C[C@H](C(F)(F)F)N[C@@H]2Cl)n1, C16H18ClF3N4

Rotational constants (GHz): 0.294, 0.188, 0.149

42
Cc1cc2c(C)ncnc2c([C@H](C)[C@H]2C[C@H](C(F)(F)F)N[C@@H]2Cl)n1
C -2.297 0.915 -2.839
H -0.909 -3.127 1.637
H -2.683 1.009 0.288
H 2.722 -2.953 -0.628
C 2.653 0.139 0.308
C -0.072 3.012 1.286
C -1.298 -0.997 1.450
H -0.646 -2.218 3.116
C 3.154 -2.320 0.147
N 1.145 3.465 0.884
H 4.176 2.647 0.745
C 1.745 1.170 0.626
C -2.663 0.193 -0.428
H -0.561 -1.036 -2.593
N -0.471 1.770 1.379
H 4.136 -1.984 -0.176
C 2.045 2.564 0.558
H -3.656 0.068 -0.855
N -0.938 -0.809 -1.688
H 3.265 -2.933 1.041
H 3.658 0.369 -0.017
H -1.732 -0.210 2.067
C -1.286 -2.303 2.239
H -2.296 -2.544 2.569
F -1.378 1.005 -3.817
C 0.103 -0.563 1.092
C -1.649 0.449 -1.551
H -0.785 3.780 1.556
H -0.831 -2.614 -0.670
F -3.260 0.112 -3.282
C 3.387 3.045 0.107
F -2.827 2.134 -2.677
Cl -2.820 -2.796 -1.903
H -0.953 1.249 -1.288
H -3.091 -1.700 0.537
C 0.449 0.823 1.039
C -2.221 -1.134 0.213
H 3.590 2.713 -0.912
N 0.984 -1.500 0.820
C -1.546 -1.850 -0.953
H 3.408 4.129 0.141
C 2.245 -1.166 0.431

Cc1cc2c(C)ncnc2c([C@H](C)[C@@H]2C[C@H](C(F)(F)F)N[C@H]2Cl)n1, C16H18ClF3N4

Rotational constants (GHz): 0.328, 0.149, 0.127

42
Cc1cc2c(C)ncnc2c([C@H](C)[C@@H]2C[C@H](C(F)(F)F)N[C@H]2Cl)n1
H 1.762 3.884 0.870
H 2.658 -0.337 0.898
C 0.738 -2.799 -2.358
Cl 4.387 -2.451 0.615
C -1.133 2.806 -0.065
H -5.179 2.842 -0.488
C 2.533 -2.492 0.718
H 0.985 -1.906 2.965
H 1.219 -0.435 -1.480
N -2.222 -0.636 0.667
F 0.783 -2.160 -3.534
F -0.391 -2.433 -1.749
N 0.750 1.418 0.456
C 1.974 -2.492 -1.542
H 2.310 -4.205 -0.391
F 0.646 -4.109 -2.618
C 0.607 -0.959 2.585
H 2.350 -2.909 1.700
H 2.826 -2.739 -2.181
C -3.418 1.755 -0.039
C -0.030 0.376 0.626
C 1.204 3.737 -0.054
H -0.043 -1.735 0.693
H 1.235 -0.155 2.971
N -4.153 0.682 0.150
H -3.742 3.401 -1.368
H -0.402 -0.829 2.971
C -3.507 -0.464 0.496
H -1.521 3.777 -0.338
C 2.002 -1.087 0.464
C 0.595 -0.928 1.052
C 2.038 -1.025 -1.075
C -1.999 1.706 0.113
N 1.954 -3.265 -0.310
H 1.924 3.480 -0.830
H -4.143 -1.326 0.644
H 2.967 -0.575 -1.412
C 0.216 2.626 0.115
H -3.931 3.797 0.335
H 0.712 4.669 -0.324
C -4.112 3.026 -0.414
C -1.448 0.467 0.469

COC(=O)COCc1ccc(N)cc1, C10H13NO3

Rotational constants (GHz): 1.342, 0.330, 0.298

27
COC(=O)COCc1ccc(N)cc1
O 2.099 -2.741 0.191
H -0.574 4.526 2.032
C -1.059 0.641 -0.615
H 3.990 -3.338 0.547
C -0.122 -2.067 -0.092
H 0.805 3.254 0.510
C -2.196 1.828 1.163
H -1.873 -0.433 -2.286
H 3.363 -3.820 -1.055
H -0.427 -2.958 0.456
C -1.132 2.729 1.272
N -1.145 3.726 2.249
H -2.066 4.004 2.545
C 0.000 1.535 -0.495
C -1.020 -0.483 -1.612
H -2.987 0.113 0.160
H 3.839 -2.139 -0.768
C -2.157 0.804 0.231
H 0.029 -1.267 0.640
H 0.865 1.423 -1.138
C -0.031 2.571 0.431
O -1.137 -1.770 -1.002
H -0.107 -0.432 -2.206
H -3.055 1.938 1.813
C 3.408 -3.027 -0.313
C 1.215 -2.357 -0.744
O 1.474 -2.259 -1.913

O[C@](C(F)F)([C@@]1(Cl)CCCOC1)[C@]1(OC(F)(F)F)CCSCN1, C12H17ClF5NO3S

Rotational constants (GHz): 0.351, 0.190, 0.152

40
O[C@](C(F)F)([C@@]1(Cl)CCCOC1)[C@]1(OC(F)(F)F)CCSCN1
S 3.196 1.298 1.291
O -1.897 0.781 0.157
C -0.820 -1.316 0.014
H 0.045 -2.946 2.941
C 0.443 1.016 -0.358
H 1.787 -0.595 -0.462
H -0.668 -0.783 2.061
H 1.480 2.280 2.570
H 1.677 3.118 1.023
C 1.620 2.139 1.500
C -2.260 -1.866 0.129
C 3.029 1.127 -0.498
H 1.687 0.297 -1.959
H 3.874 0.526 -0.829
F 1.563 3.832 -1.179
H 0.288 -3.588 1.319
H -1.878 -4.393 2.120
C -0.163 -1.479 1.387
Cl 0.049 -2.376 -1.168
H -2.141 1.566 -0.347
C 0.701 3.071 -1.883
C 1.741 0.406 -0.883
H 3.118 2.105 -0.961
C -1.765 -3.344 1.859
F 1.427 2.465 -2.826
F -0.137 3.904 -2.491
O -2.281 -3.206 0.545
H -0.376 1.644 1.350
F -2.162 1.100 -2.333
H -2.372 -2.744 2.550
H -1.842 -0.849 -2.273
H 0.882 -1.187 1.362
F -0.289 0.173 -2.927
H -2.796 -1.237 0.843
C -1.313 0.074 -2.057
N 0.521 1.330 1.010
C -0.317 -2.903 1.913
H -2.781 -1.834 -0.824
C -0.857 0.141 -0.562
O -0.016 2.252 -1.125

O=N[C@H](CCF)c1ccc(F)cc1, C9H9F2NO

Rotational constants (GHz): 1.188, 0.476, 0.400

22
O=N[C@H](CCF)c1ccc(F)cc1
H 1.059 -1.537 -1.060
N -0.136 -2.547 0.358
H 1.776 1.108 0.561
H -2.919 1.383 1.444
H 3.184 0.414 1.399
C 1.628 -1.011 0.962
O 0.068 -3.508 -0.339
C -2.241 1.122 0.645
C -1.304 0.107 0.787
C -2.299 1.804 -0.557
C 0.579 -1.312 -0.108
C -0.538 0.481 -1.462
H -1.253 -0.443 1.716
C 2.420 0.233 0.644
F -3.201 2.788 -0.697
C -0.443 -0.221 -0.263
H 2.306 -1.861 1.053
H -1.548 2.063 -2.539
F 3.065 0.074 -0.577
H 1.136 -0.873 1.927
C -1.465 1.506 -1.617
H 0.124 0.231 -2.280